## Tautomeric equilibria (computed, gas phase, 298.15 K, from a machine-learned potential, ±2 kJ/mol)

tautomer A                        tautomer B                        ΔH (A to B) (kJ/mol)  ΔG (A to B) (kJ/mol)
COC1CCCC(=[N+]([O-])O)O1          COC1CCCC([N+](=O)[O-])O1          -51                   -48
CS(=O)(=O)C1CCCC(=C(O)O)O1        CS(=O)(=O)C1CCCC(C(=O)O)O1        -96                   -93
CS(=O)(=O)C1CCCC(C(=N)O)O1        CS(=O)(=O)C1CCCC(C(N)=O)O1        -57                   -59
CS(=O)(=O)C1CCCC(=C(N)O)O1        CS(=O)(=O)C1CCCC(C(N)=O)O1        -104                  -104
CS(=O)(=O)C1CCCC(=[N+]([O-])O)O1  CS(=O)(=O)C1CCCC([N+](=O)[O-])O1  -46                   -47
CSC1CCCC(C(=N)O)O1                CSC1CCCC(C(N)=O)O1                -52                   -53
CSC1CCCC(=C(N)O)O1                CSC1CCCC(C(N)=O)O1                -112                  -112
CSC1CCCC(=CO)O1                   CSC1CCCC(C=O)O1                   -27                   -29
CSC1CCCC(=[N+]([O-])O)O1          CSC1CCCC([N+](=O)[O-])O1          -60                   -58
N#CC1CCCC(=C(O)O)O1               N#CC1CCCC(C(=O)O)O1               -93                   -90
N#CC1CCCC(C(=N)O)O1               N#CC1CCCC(C(N)=O)O1               -52                   -53
N#CC1CCCC(=C(N)O)O1               N#CC1CCCC(C(N)=O)O1               -102                  -101
N#CC1CCCC(=CO)O1                  N#CC1CCCC(C=O)O1                  -22                   -24
NC(=O)C1CCCC(=CO)O1               NC(=O)C1CCCC(C=O)O1               -21                   -23
N=C(O)C1CCCC(=CO)O1               NC(=O)C1CCCC(C=O)O1               -72                   -76
NC(O)=C1CCCC(=CO)O1               NC(=O)C1CCCC(C=O)O1               -135                  -133
NC(O)=C1CCCC(C=O)O1               NC(=O)C1CCCC(C=O)O1               -106                  -106
N=C(O)C1CCCC(CO)O1                NC(=O)C1CCCC(CO)O1                -51                   -53
NC(O)=C1CCCC(CO)O1                NC(=O)C1CCCC(CO)O1                -106                  -104